**Bonds broken and formed (computed, isolated molecules, 298.15 K, bond dissociation enthalpies in kcal/mol, from a machine-learned potential, ±0.5 kcal/mol)**

CCC(C)CCBr + Cl (hydrogen chloride) -> ClCCBr + CCCC (butane)
Broken: C-C in CCC(C)CCBr 85.4, Cl-H in Cl (hydrogen chloride) 103.0
Formed: C-Cl in ClCCBr 82.0, C-H in CCCC (butane) 98.7
ΔH = 188.4 - 180.7 = 7.7 kcal/mol